## Computed electron affinities of radicals (isolated molecules, 298.15 K, ±2 kJ/mol)

| radical | anion | electron affinity (kJ/mol) |
| --- | --- | --- |
| CSCNC(=O)[C](N)N | CSCNC(=O)[C-](N)N | 101.1 |
| CSCNC(=O)[C](N)N(C)C | CSCNC(=O)[C-](N)N(C)C | 113.8 |
| CSCNC(=O)[C](N)F | CSCNC(=O)[C-](N)F | 124.2 |
| CSCNC(=O)[C](N)Cl | CSCNC(=O)[C-](N)Cl | 144.1 |
| CSCNC(=O)C([NH])N | CSCNC(=O)C([NH-])N | 162.2 |
| CSCNC(=O)C([NH])N(C)C | CSCNC(=O)C([NH-])N(C)C | 171.1 |
| CSC[N]C(=O)C(N)N | CSC[N-]C(=O)C(N)N | 305.1 |
| CSC[N]C(=O)C(N)F | CSC[N-]C(=O)C(N)F | 315.9 |
| CSC[N]C(=O)C(N)Cl | CSC[N-]C(=O)C(N)Cl | 322.2 |